## Electron affinities of radicals, calculated (gas phase, 298.15 K, machine-learned potential, ±0.5 kcal/mol)

radical: anion, electron affinity (kcal/mol)
CSc1ccc(C[O])cn1: CSc1ccc(C[O-])cn1, 55.3